Computed geometry (isolated molecules, Å, at the energy minimum):

21
C9H9NO2
C 1.5895 -0.5721 -1.1985
C 1.6386 2.9320 -1.5360
H -2.6754 -1.0300 2.7031
H 1.5764 0.1847 -3.1869
H -2.0034 0.8388 0.4829
C 0.1986 -0.3682 -0.7160
O -2.4383 0.0133 0.2430
H -2.2498 -1.9555 0.5209
H 0.3165 -1.9619 0.6152
H 1.4619 3.9347 -1.2352
O 2.2907 -1.4802 -0.8109
C -1.6589 -0.9773 2.3177
C 2.0957 0.4072 -2.2506
H 3.1562 0.2178 -2.3998
H -0.3808 0.4361 -1.1480
C 1.8533 1.7977 -1.8798
C -1.6948 -1.0518 0.7798
C -1.0632 0.2880 2.7442
C -0.3105 -1.1690 0.2199
H -1.0860 -1.8064 2.7313
N -0.6163 1.3223 3.0038

Structure: C#CCC(=O)/C=C/[C@H](O)CC#N